Computed enthalpies of homolysis (isolated molecules, 298.15 K, ±0.5 kcal/mol)

OCc1cccnc1Cl

| bond | radicals formed | enthalpy of homolysis (kcal/mol) |
| --- | --- | --- |
| C-O | [OH] (hydroxyl radical) + [CH2]c1cccnc1Cl | 82.0 |
| C-H | O[CH]c1cccnc1Cl + [H] (hydrogen atom) | 82.8 |
| C-Cl | OCc1[c]nccc1 + [Cl] (chlorine atom) | 93.4 |
| C-C | [CH2]O + Clc1[c]cccn1 | 101.7 |
| O-H | [O]Cc1cccnc1Cl + [H] (hydrogen atom) | 105.1 |
| C-H | OCc1cc[c]nc1Cl + [H] (hydrogen atom) | 108.8 |
| C-H | OCc1[c]ccnc1Cl + [H] (hydrogen atom) | 113.7 |
| C-H | OCc1c[c]cnc1Cl + [H] (hydrogen atom) | 114.0 |

OCc1cccnc1O

| bond | radicals formed | enthalpy of homolysis (kcal/mol) |
| --- | --- | --- |
| C-O | [OH] (hydroxyl radical) + [CH2]c1cccnc1O | 81.1 |
| C-H | O[CH]c1cccnc1O + [H] (hydrogen atom) | 82.5 |
| O-H | [O]c1ncccc1CO + [H] (hydrogen atom) | 94.6 |
| C-C | [CH2]O + Oc1[c]cccn1 | 101.7 |
| O-H | [O]Cc1cccnc1O + [H] (hydrogen atom) | 104.7 |
| C-H | OCc1cc[c]nc1O + [H] (hydrogen atom) | 109.1 |
| C-H | OCc1[c]ccnc1O + [H] (hydrogen atom) | 113.5 |
| C-H | OCc1c[c]cnc1O + [H] (hydrogen atom) | 114.5 |
| C-O | OCc1[c]nccc1 + [OH] (hydroxyl radical) | 115.2 |

OCc1ncccc1-c1ccccc1

| bond | radicals formed | enthalpy of homolysis (kcal/mol) |
| --- | --- | --- |
| C-H | O[CH]c1ncccc1-c1ccccc1 + [H] (hydrogen atom) | 78.9 |
| C-O | [OH] (hydroxyl radical) + [CH2]c1ncccc1-c1ccccc1 | 84.6 |
| C-C | [CH2]O + [c]1ncccc1-c1ccccc1 | 96.0 |
| O-H | [O]Cc1ncccc1-c1ccccc1 + [H] (hydrogen atom) | 108.0 |
| C-H | OCc1n[c]ccc1-c1ccccc1 + [H] (hydrogen atom) | 108.3 |
| C-H | OCc1ncccc1-c1[c]cccc1 + [H] (hydrogen atom) | 112.2 |
| C-H | OCc1ncc[c]c1-c1ccccc1 + [H] (hydrogen atom) | 112.6 |
| C-H | OCc1ncccc1-c1c[c]ccc1 + [H] (hydrogen atom) | 112.7 |
| C-H | OCc1ncccc1-c1cc[c]cc1 + [H] (hydrogen atom) | 113.0 |
| C-H | OCc1nc[c]cc1-c1ccccc1 + [H] (hydrogen atom) | 113.8 |
| C-C | OCc1[c]cccn1 + [c]1ccccc1 (phenyl radical) | 117.3 |

OCc1ncccc1C(F)(F)F

| bond | radicals formed | enthalpy of homolysis (kcal/mol) |
| --- | --- | --- |
| C-H | O[CH]c1ncccc1C(F)(F)F + [H] (hydrogen atom) | 78.6 |
| C-O | [OH] (hydroxyl radical) + [CH2]c1ncccc1C(F)(F)F | 84.2 |
| C-C | [CH2]O + FC(F)(F)c1[c]nccc1 | 97.4 |
| C-C | OCc1[c]cccn1 + F[C](F)F | 108.6 |
| C-H | OCc1n[c]ccc1C(F)(F)F + [H] (hydrogen atom) | 108.7 |
| O-H | [O]Cc1ncccc1C(F)(F)F + [H] (hydrogen atom) | 109.0 |
| C-H | OCc1ncc[c]c1C(F)(F)F + [H] (hydrogen atom) | 113.8 |
| C-H | OCc1nc[c]cc1C(F)(F)F + [H] (hydrogen atom) | 114.7 |
| C-F | OCc1ncccc1[C](F)F + [F] (fluorine atom) | 118.7 |

OCc1ncccc1Cc1ccccc1

| bond | radicals formed | enthalpy of homolysis (kcal/mol) |
| --- | --- | --- |
| C-H | O[CH]c1ncccc1Cc1ccccc1 + [H] (hydrogen atom) | 79.5 |
| C-H | OCc1ncccc1[CH]c1ccccc1 + [H] (hydrogen atom) | 83.6 |
| C-O | [OH] (hydroxyl radical) + [CH2]c1ncccc1Cc1ccccc1 | 85.3 |
| C-C | [CH2]c1cccnc1CO + [c]1ccccc1 (phenyl radical) | 91.1 |
| C-C | OCc1[c]cccn1 + [CH2]c1ccccc1 (benzyl radical) | 91.9 |
| C-C | [CH2]O + [c]1ncccc1Cc1ccccc1 | 97.8 |
| O-H | [O]Cc1ncccc1Cc1ccccc1 + [H] (hydrogen atom) | 107.5 |
| C-H | OCc1n[c]ccc1Cc1ccccc1 + [H] (hydrogen atom) | 108.6 |
| C-H | OCc1ncc[c]c1Cc1ccccc1 + [H] (hydrogen atom) | 112.2 |
| C-H | OCc1ncccc1Cc1c[c]ccc1 + [H] (hydrogen atom) | 112.6 |
| C-H | OCc1ncccc1Cc1[c]cccc1 + [H] (hydrogen atom) | 112.7 |
| C-H | OCc1ncccc1Cc1cc[c]cc1 + [H] (hydrogen atom) | 113.0 |
| C-H | OCc1nc[c]cc1Cc1ccccc1 + [H] (hydrogen atom) | 113.8 |

OCc1ncccc1S

| bond | radicals formed | enthalpy of homolysis (kcal/mol) |
| --- | --- | --- |
| C-H | O[CH]c1ncccc1S + [H] (hydrogen atom) | 79.3 |
| S-H | OCc1ncccc1[S] + [H] (hydrogen atom) | 81.1 |
| C-O | [OH] (hydroxyl radical) + [CH2]c1ncccc1S | 84.5 |
| C-S | OCc1[c]cccn1 + [SH] (sulfanyl radical) | 88.2 |
| C-C | [CH2]O + Sc1[c]nccc1 | 97.8 |
| O-H | [O]Cc1ncccc1S + [H] (hydrogen atom) | 107.5 |
| C-H | OCc1n[c]ccc1S + [H] (hydrogen atom) | 109.2 |
| C-H | OCc1ncc[c]c1S + [H] (hydrogen atom) | 112.4 |
| C-H | OCc1nc[c]cc1S + [H] (hydrogen atom) | 113.9 |